Conformers, calculated (isolated molecules, atoms numbered as in the SMILES, hydrogens last, machine-learned potential, ±0.1 kcal/mol)

CS(=O)(=O)[C@H]1COC(=O)[C@@H]1Cc1ccccc1:

| conformer | shape | relative energy (kcal/mol) |
| --- | --- | --- |
| 1 | C1-S2-C5-C6 64°; C8-C10-C11-C12 -72°; C10-C11-C12-C13 80° | 0.00 |
| 2 | C1-S2-C5-C6 -58°; C8-C10-C11-C12 -64°; C10-C11-C12-C13 80° | 0.18 |
| 3 | C1-S2-C5-C6 169°; C8-C10-C11-C12 -75°; C10-C11-C12-C13 71° | 1.09 |
| 4 | C1-S2-C5-C6 -68°; C8-C10-C11-C12 -70°; C10-C11-C12-C13 -96° | 1.61 |

CS(=O)(=O)[C@H]1COC(=O)[C@@H]1N:

| conformer | shape | relative energy (kcal/mol) |
| --- | --- | --- |
| 1 | C1-S2-C5-C6 173°; C8-C10-N11-H19 -48° | 0.00 |
| 2 | C1-S2-C5-C6 73°; C8-C10-N11-H19 165° | 0.97 |
| 3 | C1-S2-C5-C6 -60°; C8-C10-N11-H19 56° | 2.44 |
| 4 | C1-S2-C5-C6 68°; C8-C10-N11-H19 -172° | 3.72 |
| 5 | C1-S2-C5-C6 -59°; C8-C10-N11-H19 -52° | 3.88 |

CS(=O)(=O)[C@H]1C(=O)OC[C@H]1S(C)(=O)=O:

| conformer | shape | relative energy (kcal/mol) |
| --- | --- | --- |
| 1 | C1-S2-C5-C6 -31°; C9-C10-S11-C12 -151° | 0.00 |
| 2 | C1-S2-C5-C6 58°; C9-C10-S11-C12 65° | 0.53 |
| 3 | C1-S2-C5-C6 63°; C9-C10-S11-C12 -176° | 1.87 |
| 4 | C1-S2-C5-C6 63°; C9-C10-S11-C12 64° | 2.78 |
| 5 | C1-S2-C5-C6 -59°; C9-C10-S11-C12 -178° | 2.80 |

CS(=O)(=O)[C@H]1COC(=O)[C@@H]1S(C)(=O)=O:

| conformer | shape | relative energy (kcal/mol) |
| --- | --- | --- |
| 1 | C1-S2-C5-C6 162°; C8-C10-S11-C12 64° | 0.00 |
| 2 | C1-S2-C5-C6 -55°; C8-C10-S11-C12 68° | 1.68 |
| 3 | C1-S2-C5-C6 76°; C8-C10-S11-C12 68° | 2.11 |